Relaxed molecules, calculated positions (Å). Atoms in the order of the SMILES, hydrogens last

8
C2H4BrF
F -1.566 0.502 -0.617
C -0.470 0.599 0.216
C 0.588 -0.384 -0.197
Br 0.019 -2.213 0.096
H -0.074 1.611 0.128
H -0.802 0.421 1.237
H 0.816 -0.295 -1.254
H 1.489 -0.241 0.392

Bonds of each atom but hydrogen, with their lengths:
F1: C2 1.380
C2: F1 1.380, C3 1.502, H5 1.090, H6 1.088
C3: C2 1.502, Br4 1.938, H7 1.085, H8 1.086
Br4: C3 1.938

SMILES: FCCBr


17
C6H6F2O3
C -2.354 -1.769 0.480
C -1.280 -0.760 0.729
O -1.450 0.324 1.239
C 0.145 -1.154 0.318
O 0.417 -2.303 0.067
C 1.150 -0.030 0.279
C 0.783 0.948 -0.809
O -0.072 0.744 -1.635
C 1.579 2.251 -0.851
F 2.892 1.956 -1.006
F 1.442 2.895 0.330
H -2.440 -1.935 -0.595
H -3.294 -1.406 0.880
H -2.080 -2.723 0.925
H 2.140 -0.436 0.077
H 1.173 0.503 1.230
H 1.249 2.896 -1.661

Bonds of each atom but hydrogen, with their lengths:
C1: C2 1.495, H12 1.091, H13 1.084, H14 1.088
C2: C1 1.495, O3 1.210, C4 1.535
O3: C2 1.210
C4: C2 1.535, O5 1.207, C6 1.508
O5: C4 1.207
C6: C4 1.508, C7 1.508, H15 1.089, H16 1.090
C7: C6 1.508, O8 1.206, C9 1.527
O8: C7 1.206
C9: C7 1.527, F10 1.355, F11 1.352, H17 1.087
F10: C9 1.355
F11: C9 1.352

Double bonds: C2=O3, C4=O5, C7=O8

SMILES: CC(=O)C(=O)CC(=O)C(F)F


19
C5H11ClSSi
C 1.351 -0.136 1.703
Si 0.288 0.180 0.203
C -0.769 1.691 0.448
C 1.342 0.351 -1.321
C -0.852 -1.347 0.058
C -1.799 -1.254 -1.071
S -3.286 -0.631 -1.036
Cl -1.109 -1.848 -2.573
H 2.044 0.691 1.861
H 0.745 -0.239 2.604
H 1.940 -1.047 1.586
H -0.142 2.568 0.621
H -1.389 1.890 -0.426
H -1.434 1.578 1.306
H 1.908 -0.560 -1.520
H 0.738 0.566 -2.203
H 2.053 1.169 -1.194
H -1.413 -1.394 0.992
H -0.216 -2.228 -0.038

Bonds of each atom but hydrogen, with their lengths:
C1: Si2 1.865, H9 1.090, H10 1.091, H11 1.091
Si2: C1 1.865, C3 1.860, C4 1.861, C5 1.911
C3: Si2 1.860, H12 1.092, H13 1.090, H14 1.091
C4: Si2 1.861, H15 1.091, H16 1.090, H17 1.091
C5: Si2 1.911, C6 1.477, H18 1.091, H19 1.091
C6: C5 1.477, S7 1.613, Cl8 1.756
S7: C6 1.613
Cl8: C6 1.756

Double bond: C6=S7

SMILES: C[Si](C)(C)CC(=S)Cl